Bond dissociation enthalpy by substituent, computed (isolated molecules, 298.15 K, machine-learned potential, ±0.02 eV)

| substituent | molecule | product | bond dissociation enthalpy (eV) |
| --- | --- | --- | --- |
| benzyl | CC(C)c1cccc(CCc2ccccc2)c1 | CC(C)c1c[c]cc(CCc2ccccc2)c1 + [H] | 4.867 |
| H | Cc1cccc(C(C)C)c1 | Cc1c[c]cc(C(C)C)c1 + [H] | 4.867 |
| 2-hydroxyethyl | CC(C)c1cccc(CCCO)c1 | CC(C)c1c[c]cc(CCCO)c1 + [H] | 4.867 |
| aminomethyl | CC(C)c1cccc(CCN)c1 | CC(C)c1c[c]cc(CCN)c1 + [H] | 4.869 |
| propargyl | C#CCCc1cccc(C(C)C)c1 | C#CCCc1c[c]cc(C(C)C)c1 + [H] | 4.871 |
| methoxymethyl | COCCc1cccc(C(C)C)c1 | COCCc1c[c]cc(C(C)C)c1 + [H] | 4.873 |
| chloro | CC(C)c1cccc(CCl)c1 | CC(C)c1c[c]cc(CCl)c1 + [H] | 4.885 |
| trifluoromethyl | CC(C)c1cccc(CC(F)(F)F)c1 | CC(C)c1c[c]cc(CC(F)(F)F)c1 + [H] | 4.887 |